Vibrations (calculated, gas phase, harmonic)

CC(C)c1cccc(NC(=O)CS)c1, C11H15NOS

Frequencies (harmonic, cm-1): 23, 35, 63, 77, 94, 124, 142, 233, 239, 250, 270, 286, 308, 327, 354, 411, 466, 470, 486, 560, 566, 630, 668, 680, 715, 750, 767, 799, 822, 898, 899, 930, 935, 962, 975, 976, 984, 1013, 1015, 1097, 1113, 1141, 1168, 1187, 1206, 1220, 1259, 1275, 1285, 1303, 1351, 1352, 1386, 1403, 1422, 1446, 1481, 1493, 1498, 1510, 1513, 1521, 1589, 1645, 1658, 1745, 2704, 3032, 3034, 3035, 3080, 3107, 3112, 3115, 3117, 3147, 3170, 3179, 3201, 3241, 3561
Zero-point energy: 630 kJ/mol
Entropy at 298.15 K (vibrations below 60 cm^-1 counted as 60): 509.0 J/(mol K)
Rotational constants (GHz): 1.143, 0.297, 0.250

CC(C)[C@@H]1C=C[C@H](F)C=C1, C9H13F

Frequencies (harmonic, cm-1): 36, 62, 170, 198, 227, 245, 297, 308, 332, 401, 452, 518, 555, 575, 632, 741, 752, 846, 900, 924, 934, 957, 977, 1000, 1001, 1005, 1017, 1040, 1104, 1123, 1160, 1187, 1210, 1222, 1273, 1326, 1347, 1371, 1377, 1407, 1411, 1426, 1438, 1453, 1493, 1499, 1512, 1516, 1689, 1732, 2988, 3018, 3032, 3037, 3042, 3107, 3108, 3112, 3119, 3151, 3165, 3184, 3187
Zero-point energy: 524 kJ/mol
Entropy at 298.15 K (vibrations below 60 cm^-1 counted as 60): 408.2 J/(mol K)
Rotational constants (GHz): 2.498, 0.847, 0.828

CC(=O)CC(C)(C)N(C)C, C8H17NO

Frequencies (harmonic, cm-1): 34, 86, 107, 157, 164, 231, 234, 258, 274, 294, 324, 338, 378, 385, 442, 459, 466, 488, 545, 617, 709, 817, 845, 921, 938, 948, 999, 1012, 1038, 1045, 1071, 1118, 1148, 1172, 1191, 1210, 1251, 1263, 1301, 1323, 1345, 1386, 1400, 1422, 1442, 1470, 1472, 1484, 1486, 1491, 1496, 1499, 1504, 1513, 1520, 1524, 1529, 1764, 2955, 2970, 3036, 3040, 3048, 3058, 3078, 3087, 3108, 3113, 3116, 3118, 3126, 3132, 3137, 3148, 3159
Zero-point energy: 639 kJ/mol
Entropy at 298.15 K (vibrations below 60 cm^-1 counted as 60): 444.2 J/(mol K)
Rotational constants (GHz): 1.760, 1.024, 0.883